Computed enthalpies of isomers (gas phase, 298.15 K)

**C17H30N2O4 (±1.4 kJ/mol)**

| isomer | enthalpy above the lowest of these (kJ/mol) |
| --- | --- |
| CCO[C@H]1C[C@H](C[C@H]2CCCC[C@@H]2NO)CC[C@H]1/C(C=O)=N\O | 14 |
| CCO[C@H]1C[C@H](C[C@H]2CCCC[C@@H]2NO)CC[C@H]1/C(C=O)=N/O | 6 |
| CCO[C@H]1C[C@@H](C[C@H]2CCCC[C@H]2NO)CC[C@@H]1/C(C=O)=N\O | 4 |
| CCO[C@H]1C[C@H](C[C@H]2CCCC[C@H]2NO)CC[C@H]1/C(C=O)=N\O | 0 |

**C5H8FNO (±0.8 kJ/mol)**

| isomer | enthalpy above the lowest of these (kJ/mol) |
| --- | --- |
| NC/C=C\C(=O)CF | 7 |
| NC/C=C/C(=O)CF | 0 |

**C7H8O2 (±0.8 kJ/mol)**

| isomer | enthalpy above the lowest of these (kJ/mol) |
| --- | --- |
| CC#CC/C(O)=C\C=O | 31 |
| CC#CC/C(O)=C/C=O | 0 |

**C11H15FN4O2 (±3 kJ/mol)**

| isomer | enthalpy above the lowest of these (kJ/mol) |
| --- | --- |
| NC(=O)[C@H]1C[C@H]2CCO[C@@H]2[C@]1(F)Nc1cn[nH]c1 | 118 |
| CCc1[nH]cnc1NC(=O)[C@H]1CC[C@@]1(F)C(N)=O | 0 |